## Calculated reaction energies (gas phase, 298.15 K, machine-learned potential, ±2 kJ/mol)

reaction	type	reaction enthalpy (kJ/mol)	ΔG (kJ/mol)
C#CC=CCBr + Br (hydrogen bromide) ⇌ C#CCC(Br)CBr	addition of hydrogen bromide to the C=C bond	-62	-16
CC(=O)C=CCBr + Cl (hydrogen chloride) ⇌ CC(=O)C=CCCl + Br (hydrogen bromide)	exchange of bromine for chlorine	11	11
CC(=O)CC=CCBr + NO (hydroxylamine) ⇌ CC(CC=CCBr)=NO + O (water)	oxime formation	-47	-39